Computed enthalpies of homolysis (isolated molecules, 298.15 K, machine-learned potential, ±1.8 kJ/mol):

C#CCC(Cl)CO

{"bond": "C-C", "radicals_formed": "C#C[CH2] + OC[CH]Cl", "enthalpy_of_homolysis_kj_per_mol": 329}
{"bond": "C-Cl", "radicals_formed": "C#CC[CH]CO + chlorine atom, [Cl]", "enthalpy_of_homolysis_kj_per_mol": 364}
{"bond": "C-C", "radicals_formed": "C#CC[CH]Cl + [CH2]O", "enthalpy_of_homolysis_kj_per_mol": 366}
{"bond": "C-H", "radicals_formed": "C#C[CH]C(Cl)CO + hydrogen atom, [H]", "enthalpy_of_homolysis_kj_per_mol": 376}
{"bond": "C-O", "radicals_formed": "C#CCC([CH2])Cl + hydroxyl radical, [OH]", "enthalpy_of_homolysis_kj_per_mol": 399}
{"bond": "C-H", "radicals_formed": "C#CCC(Cl)[CH]O + hydrogen atom, [H]", "enthalpy_of_homolysis_kj_per_mol": 399}
{"bond": "C-H", "radicals_formed": "C#CC[C](Cl)CO + hydrogen atom, [H]", "enthalpy_of_homolysis_kj_per_mol": 413}
{"bond": "O-H", "radicals_formed": "C#CCC(Cl)C[O] + hydrogen atom, [H]", "enthalpy_of_homolysis_kj_per_mol": 447}
{"bond": "C-C", "radicals_formed": "[C]#C + [CH2]C(Cl)CO", "enthalpy_of_homolysis_kj_per_mol": 520}
{"bond": "C-H", "radicals_formed": "[C]#CCC(Cl)CO + hydrogen atom, [H]", "enthalpy_of_homolysis_kj_per_mol": 558}

C=C(C)C(Cl)CO

{"bond": "C-C", "radicals_formed": "C=C(C)[CH]Cl + [CH2]O", "enthalpy_of_homolysis_kj_per_mol": 308}
{"bond": "C-Cl", "radicals_formed": "C=C(C)[CH]CO + chlorine atom, [Cl]", "enthalpy_of_homolysis_kj_per_mol": 312}
{"bond": "C-H", "radicals_formed": "C=C(C)[C](Cl)CO + hydrogen atom, [H]", "enthalpy_of_homolysis_kj_per_mol": 364}
{"bond": "C-H", "radicals_formed": "[CH2]C(=C)C(Cl)CO + hydrogen atom, [H]", "enthalpy_of_homolysis_kj_per_mol": 372}
{"bond": "C-H", "radicals_formed": "C=C(C)C(Cl)[CH]O + hydrogen atom, [H]", "enthalpy_of_homolysis_kj_per_mol": 395}
{"bond": "C-O", "radicals_formed": "[CH2]C(Cl)C(=C)C + hydroxyl radical, [OH]", "enthalpy_of_homolysis_kj_per_mol": 398}
{"bond": "C-C", "radicals_formed": "C=[C]C + OC[CH]Cl", "enthalpy_of_homolysis_kj_per_mol": 409}
{"bond": "C-C", "radicals_formed": "C=[C]C(Cl)CO + methyl radical, [CH3]", "enthalpy_of_homolysis_kj_per_mol": 416}
{"bond": "O-H", "radicals_formed": "C=C(C)C(Cl)C[O] + hydrogen atom, [H]", "enthalpy_of_homolysis_kj_per_mol": 447}
{"bond": "C-H", "radicals_formed": "[CH]=C(C)C(Cl)CO + hydrogen atom, [H]", "enthalpy_of_homolysis_kj_per_mol": 471}